Reaction enthalpies from bond strengths, computed (gas phase, 298.15 K, bond dissociation enthalpies in kJ/mol, from a machine-learned potential, ±2 kJ/mol)

COC1C(F)CC1C#N + [H][H] (hydrogen) → C#N (hydrogen cyanide) + COC1CCC1F
Broken: C-C in COC1C(F)CC1C#N 511, H-H in [H][H] (hydrogen) 435
Formed: C-H in C#N (hydrogen cyanide) 528, C-H in COC1CCC1F 427
ΔH = 946 - 955 = -9 kJ/mol